Relaxed molecules, computed positions (Å). Atoms in the order of the SMILES, hydrogens last

23
C6H11NO5
C 0.99 -3.96 -0.45
C 1.11 -2.47 -0.26
O 1.98 -1.81 -0.80
N 0.18 -1.90 0.56
C 0.11 -0.48 0.73
O -0.51 0.15 -0.38
C 0.35 0.94 -1.14
O 0.64 2.18 -0.53
C -0.50 2.98 -0.36
C -1.18 2.78 0.98
O -0.77 2.17 1.92
O -2.35 3.47 0.99
H 0.34 -4.43 0.28
H 0.59 -4.14 -1.45
H 1.98 -4.40 -0.40
H -0.59 -2.46 0.87
H 1.11 -0.09 0.87
H -0.49 -0.26 1.61
H -0.16 1.11 -2.09
H 1.31 0.45 -1.28
H -0.18 4.02 -0.40
H -1.24 2.82 -1.15
H -2.72 3.35 1.88

SMILES: CC(=O)NCOCOCC(=O)O

14
C4H7ClOS
C 1.87 1.04 0.49
O 0.66 0.33 0.69
C 0.32 -0.44 -0.43
C -1.02 -1.09 -0.16
C -2.11 -0.09 0.12
S -2.99 0.01 1.45
Cl -2.36 1.00 -1.23
H 2.70 0.35 0.30
H 2.06 1.61 1.39
H 1.78 1.72 -0.36
H 1.07 -1.21 -0.61
H 0.26 0.20 -1.32
H -0.94 -1.75 0.71
H -1.31 -1.68 -1.03

SMILES: COCCC(=S)Cl

16
C6H7NO2
C -1.56 0.90 -1.51
C -1.34 1.69 -0.47
C -0.36 1.42 0.65
C 0.41 0.17 0.48
C 0.27 -1.08 0.98
C 1.33 -1.79 0.37
O 1.61 -3.09 0.56
N 2.05 -1.05 -0.44
O 1.46 0.22 -0.36
H -2.28 1.17 -2.26
H -1.03 -0.03 -1.64
H -1.89 2.62 -0.38
H -0.90 1.37 1.60
H 0.33 2.26 0.73
H -0.46 -1.45 1.68
H 2.37 -3.31 0.02

SMILES: C=CCc1cc(O)no1

17
C4H9BO2S
O 0.25 -1.00 2.69
B -0.45 -0.93 1.53
O -1.32 -1.95 1.30
C -0.28 0.24 0.48
C 1.02 1.06 0.31
C 0.76 1.07 -1.22
C -0.14 -0.17 -1.01
S -1.71 -0.36 -1.87
H 0.85 -0.27 2.80
H -1.78 -1.86 0.46
H -1.12 0.93 0.56
H 1.08 2.03 0.81
H 1.91 0.48 0.56
H 0.16 1.93 -1.51
H 1.61 0.97 -1.89
H 0.43 -1.09 -1.10
H -1.27 -1.08 -2.91

SMILES: OB(O)[C@H]1CC[C@@H]1S

22
C7H11ClO3
O -0.65 -0.61 0.81
C -0.70 -0.48 -0.40
C -0.45 -1.54 -1.39
C 0.09 -2.73 -1.11
C 0.56 -3.22 0.22
Cl 2.14 -4.03 0.02
O -0.99 0.67 -1.02
C -1.28 1.82 -0.19
C -0.05 2.67 0.02
C 1.04 1.99 0.84
O 0.60 1.61 2.12
H -0.73 -1.31 -2.41
H 0.23 -3.43 -1.93
H 0.68 -2.42 0.94
H -0.12 -3.96 0.62
H -1.70 1.47 0.75
H -2.04 2.36 -0.75
H 0.35 2.97 -0.95
H -0.37 3.57 0.55
H 1.87 2.69 0.98
H 1.44 1.12 0.29
H 0.09 0.80 2.01

SMILES: O=C(/C=C\CCl)OCCCO

30
C10H16O4
C -4.11 -2.10 -0.03
C -3.19 -1.04 0.49
O -3.54 0.00 0.99
O -1.90 -1.39 0.32
C -0.91 -0.43 0.74
C -0.71 0.62 -0.33
C 0.41 1.58 0.09
C 1.72 0.85 0.38
C 2.36 0.26 -0.89
C 2.60 1.32 -1.92
O 2.02 1.43 -2.97
O 3.56 2.19 -1.54
C 1.48 -0.25 1.42
C 0.36 -1.20 1.02
H -5.12 -1.89 0.30
H -3.79 -3.08 0.32
H -4.07 -2.11 -1.11
H -1.28 0.04 1.66
H -0.46 0.13 -1.27
H -1.64 1.17 -0.48
H 0.10 2.11 0.99
H 0.55 2.34 -0.69
H 2.43 1.57 0.80
H 3.32 -0.19 -0.62
H 1.74 -0.50 -1.34
H 3.63 2.84 -2.25
H 2.40 -0.81 1.60
H 1.22 0.23 2.37
H 0.63 -1.77 0.13
H 0.18 -1.93 1.81

SMILES: CC(=O)O[C@@H]1CC[C@H](CC(=O)O)CC1

21
C5H11NO4
C 0.30 -2.62 -0.48
O 1.33 -2.04 -1.27
C 2.10 -1.11 -0.55
N 1.36 0.07 -0.18
C 0.85 0.24 1.07
O 1.08 -0.48 2.02
C -0.02 1.48 1.24
O -0.42 2.09 0.04
O -1.37 1.16 -0.57
C -2.61 1.84 -0.57
H 0.71 -3.07 0.42
H -0.17 -3.38 -1.10
H -0.45 -1.87 -0.20
H 2.92 -0.84 -1.20
H 2.48 -1.55 0.38
H 1.01 0.67 -0.90
H 0.57 2.24 1.76
H -0.87 1.20 1.86
H -2.94 2.04 0.45
H -2.55 2.76 -1.14
H -3.30 1.15 -1.05

SMILES: COCNC(=O)COOC

32
C15H15NO
C -0.62 -1.35 -4.26
C -0.58 -0.50 -3.22
C 0.11 -0.84 -1.99
C 0.21 -0.07 -0.89
C -0.41 1.30 -0.83
O -0.29 2.09 -1.74
C -1.26 1.61 0.39
C -2.49 0.69 0.37
C -1.65 3.08 0.44
C 0.92 -0.56 0.31
C 1.77 0.31 1.02
C 2.48 -0.14 2.12
C 2.35 -1.46 2.54
C 3.08 -1.93 3.69
N 3.66 -2.31 4.61
C 1.50 -2.33 1.85
C 0.79 -1.88 0.75
H -1.14 -1.10 -5.17
H -0.12 -2.31 -4.21
H -1.07 0.46 -3.29
H 0.58 -1.82 -1.97
H -0.68 1.36 1.28
H -3.09 0.89 -0.52
H -3.11 0.88 1.24
H -2.21 -0.36 0.37
H -2.24 3.28 1.33
H -2.25 3.34 -0.44
H -0.78 3.72 0.44
H 1.89 1.33 0.69
H 3.14 0.53 2.65
H 1.39 -3.35 2.19
H 0.12 -2.54 0.23

SMILES: C=C/C=C(\C(=O)C(C)C)c1ccc(C#N)cc1